# Reaction enthalpies from bond strengths (calculated, gas phase, 298.15 K, bond dissociation enthalpies in kJ/mol, ±3 kJ/mol)

O=C(O)c1cncc2c(C=NO)cncc12 + Cl → O=C(O)Cl + ON=Cc1cncc2ccncc12
Broken: C-C in O=C(O)c1cncc2c(C=NO)cncc12 435, Cl-H in Cl 431
Formed: C-Cl in O=C(O)Cl 352, C-H in ON=Cc1cncc2ccncc12 476
ΔH = 866 - 828 = 38 kJ/mol